Conformers of NC[C@H]1CN(C(=O)O)CCO1, computed (isolated molecules, atoms numbered as in the SMILES, hydrogens last, from a machine-learned potential, ±0.1 kcal/mol):

conformer	shape	relative energy (kcal/mol)
1	H12-N1-C2-C3 61°; N1-C2-C3-C4 176°; C4-N5-C6-O7 -8°; N5-C6-O8-H19 178°	0.00
2	H12-N1-C2-C3 75°; N1-C2-C3-C4 64°; C4-N5-C6-O7 172°; N5-C6-O8-H19 -179°	0.72
3	H12-N1-C2-C3 -50°; N1-C2-C3-C4 -63°; C4-N5-C6-O7 -9°; N5-C6-O8-H19 178°	0.89
4	H12-N1-C2-C3 -50°; N1-C2-C3-C4 -64°; C4-N5-C6-O7 170°; N5-C6-O8-H19 -178°	0.92
5	H12-N1-C2-C3 165°; N1-C2-C3-C4 167°; C4-N5-C6-O7 -7°; N5-C6-O8-H19 178°	2.86